Computed bonds broken and formed (isolated molecules, 298.15 K, bond dissociation enthalpies in kJ/mol, from a machine-learned potential, ±2 kJ/mol):

O=Cc1cncc(C2CC2)c1 + hydrogen, [H][H] → formaldehyde, C=O + 3-cyclopropylpyridine, c1cncc(C2CC2)c1
Broken: C-C in O=Cc1cncc(C2CC2)c1 414, H-H in hydrogen, [H][H] 435
Formed: C-H in formaldehyde, C=O 368, C-H in 3-cyclopropylpyridine, c1cncc(C2CC2)c1 472
ΔH = 849 - 840 = 9 kJ/mol

C#CCCC(C)c1ccccc1 + chloromethane, CCl → ethylacetylene, C#CCC + CC(CCl)c1ccccc1
Broken: C-C in C#CCCC(C)c1ccccc1 334, C-Cl in chloromethane, CCl 350
Formed: C-C in ethylacetylene, C#CCC 330, C-Cl in CC(CCl)c1ccccc1 357
ΔH = 684 - 687 = -3 kJ/mol